Electron affinities of radicals, calculated (isolated molecules, 298.15 K, from a machine-learned potential, ±0.03 eV)

| radical | anion | electron affinity (eV) |
| --- | --- | --- |
| N[C](C(=O)NCC=O)c1ccc(N)cc1 | Nc1ccc([C-](N)C(=O)NCC=O)cc1 | 1.611 |
| [NH]C(C(=O)NCC=O)c1ccc(N)cc1 | [NH-]C(C(=O)NCC=O)c1ccc(N)cc1 | 1.889 |
| Nc1ccc(C(N)C(=O)N[CH]C=O)cc1 | Nc1ccc(C(N)C(=O)N[CH-]C=O)cc1 | 1.896 |
| [NH]c1ccc(C(N)C(=O)NCC=O)cc1 | [NH-]c1ccc(C(N)C(=O)NCC=O)cc1 | 2.044 |
| CC(=O)O[CH]C(=O)C=C(O)C1CC1 | CC(=O)O[CH-]C(=O)C=C(O)C1CC1 | 2.140 |
| [CH2]C(=O)OCC(=O)C=C(O)C1CC1 | [CH2-]C(=O)OCC(=O)C=C(O)C1CC1 | 2.225 |
| CC(=O)OCC(=O)C=C([O])C1CC1 | CC(=O)OCC(=O)C=C([O-])C1CC1 | 3.103 |
| Nc1ccc(C(N)C(=O)[N]CC=O)cc1 | Nc1ccc(C(N)C(=O)[N-]CC=O)cc1 | 3.348 |